A relaxed molecule: computed positions (Å); atoms in the order of the SMILES, hydrogens last

**FNC(=S)NOc1ccccc1**

Double bond: C3=S4
Aromatic bonds: C7:C8, C7:C12, C8:C9, C9:C10, C10:C11, C11:C12

19
FNC(=S)NOc1ccccc1
F -0.227 4.154 1.176
N -0.333 3.746 -0.187
C -0.836 2.441 -0.284
S -1.614 1.994 -1.648
N -0.453 1.655 0.743
O -1.050 0.420 0.865
C -0.268 -0.620 0.372
C 0.874 -0.434 -0.388
C 1.560 -1.561 -0.839
C 1.108 -2.838 -0.537
C -0.047 -2.996 0.224
C -0.742 -1.887 0.683
H -0.991 4.398 -0.600
H -0.256 2.074 1.640
H 1.220 0.557 -0.635
H 2.451 -1.428 -1.435
H 1.649 -3.703 -0.892
H -0.408 -3.985 0.465
H -1.640 -1.987 1.275